Geometry of C#CCOC(=O)CC, C6H8O2 (calculated, gas phase, Å, at the energy minimum)

16
C#CCOC(=O)CC C6H8O2
H -1.8516 0.6825 0.7948
H -1.5324 2.1877 -1.8654
O -0.1971 -0.2621 -1.6330
H -2.7176 0.9290 -1.5655
C -1.2594 1.1556 0.0104
H 2.0867 -0.9117 -0.6889
O 0.4953 -0.3307 0.5014
C 2.8762 -2.0782 2.1949
C 1.4426 -1.3251 0.0854
H -2.8216 2.4592 -0.6892
H -0.6804 1.9369 0.5038
C -0.2879 0.1262 -0.4973
H 3.4521 -2.3849 3.0323
C 2.2190 -1.7266 1.2500
H 0.9125 -2.1751 -0.3408
C -2.1362 1.7171 -1.0930

Rotational constants (GHz): 7.425, 0.894, 0.809